Conformers, calculated (isolated molecules, atoms numbered as in the SMILES, hydrogens last, ±0.4 kJ/mol)

S=C(Cc1cccs1)OCS

conformer	shape	ΔE (kJ/mol)
1	S1-C2-C3-C4 -99°; C2-C3-C4-C5 94°; S1-C2-O9-C10 4°; C2-O9-C10-S11 81°; O9-C10-S11-H19 -80°	0.0
2	S1-C2-C3-C4 -102°; C2-C3-C4-C5 89°; S1-C2-O9-C10 1°; C2-O9-C10-S11 -83°; O9-C10-S11-H19 81°	0.1
3	S1-C2-C3-C4 102°; C2-C3-C4-C5 -91°; S1-C2-O9-C10 -3°; C2-O9-C10-S11 178°; O9-C10-S11-H19 74°	7.0
4	S1-C2-C3-C4 105°; C2-C3-C4-C5 101°; S1-C2-O9-C10 -3°; C2-O9-C10-S11 180°; O9-C10-S11-H19 74°	7.3
5	S1-C2-C3-C4 -109°; C2-C3-C4-C5 -91°; S1-C2-O9-C10 5°; C2-O9-C10-S11 179°; O9-C10-S11-H19 -74°	7.6

19
S=C(Cc1cccs1)OCS conformer 1, 0.0 kJ/mol
S 0.042 2.205 -1.627
C -0.818 1.116 -0.771
C -0.929 1.122 0.734
C 0.021 0.125 1.332
C 1.287 0.365 1.789
C 1.935 -0.809 2.261
C 1.146 -1.917 2.148
S -0.377 -1.541 1.468
O -1.494 0.080 -1.263
C -1.413 -0.183 -2.670
S 0.066 -1.077 -3.147
H -0.679 2.115 1.096
H -1.957 0.887 1.009
H 1.734 1.348 1.782
H 2.935 -0.829 2.665
H 1.378 -2.930 2.429
H -1.486 0.754 -3.214
H -2.259 -0.828 -2.880
H 0.868 -0.005 -3.139

19
S=C(Cc1cccs1)OCS conformer 2, 0.1 kJ/mol
S 0.553 -1.977 1.667
C 0.666 -0.447 1.112
C -0.426 0.585 1.253
C -1.184 0.739 -0.033
C -2.285 0.032 -0.431
C -2.736 0.397 -1.729
C -1.966 1.374 -2.291
S -0.693 1.849 -1.250
O 1.690 0.076 0.444
C 2.814 -0.760 0.143
S 3.988 -0.909 1.490
H 0.031 1.530 1.547
H -1.106 0.262 2.036
H -2.748 -0.723 0.187
H -3.591 -0.042 -2.218
H -2.081 1.841 -3.254
H 2.457 -1.739 -0.163
H 3.323 -0.254 -0.670
H 3.294 -1.834 2.161

19
S=C(Cc1cccs1)OCS conformer 3, 7.0 kJ/mol
S 1.765 -1.517 1.737
C 0.820 -1.335 0.423
C -0.687 -1.419 0.433
C -1.296 -0.048 0.386
C -1.638 0.739 1.451
C -2.153 2.005 1.060
C -2.189 2.154 -0.297
S -1.595 0.764 -1.099
O 1.242 -1.064 -0.811
C 2.649 -0.857 -0.997
S 2.981 -0.567 -2.727
H -0.998 -1.920 1.345
H -1.005 -2.011 -0.425
H -1.522 0.417 2.475
H -2.484 2.765 1.751
H -2.535 3.001 -0.865
H 3.190 -1.753 -0.701
H 2.971 -0.027 -0.374
H 2.485 0.674 -2.765

19
S=C(Cc1cccs1)OCS conformer 4, 7.3 kJ/mol
S -0.984 0.696 2.839
C -0.893 -0.155 1.454
C -1.690 0.150 0.208
C -0.822 0.784 -0.838
C -0.263 0.189 -1.935
C 0.545 1.079 -2.694
C 0.588 2.331 -2.152
S -0.351 2.434 -0.724
O -0.094 -1.197 1.228
C 0.810 -1.573 2.276
S 1.766 -2.988 1.754
H -2.081 -0.787 -0.189
H -2.519 0.796 0.482
H -0.428 -0.848 -2.184
H 1.067 0.804 -3.597
H 1.114 3.197 -2.516
H 0.243 -1.863 3.158
H 1.439 -0.723 2.525
H 2.556 -2.323 0.905

S=C(Cc1cccs1)OCc1ccco1

conformer	shape	ΔE (kJ/mol)
1	S1-C2-C3-C4 96°; C2-C3-C4-C5 68°; S1-C2-O9-C10 -11°; C2-O9-C10-C11 -84°; O9-C10-C11-C12 99°	0.0
2	S1-C2-C3-C4 102°; C2-C3-C4-C5 -100°; S1-C2-O9-C10 -2°; C2-O9-C10-C11 -178°; O9-C10-C11-C12 105°	0.3
3	S1-C2-C3-C4 102°; C2-C3-C4-C5 92°; S1-C2-O9-C10 -2°; C2-O9-C10-C11 -177°; O9-C10-C11-C12 103°	0.9
4	S1-C2-C3-C4 105°; C2-C3-C4-C5 102°; S1-C2-O9-C10 -2°; C2-O9-C10-C11 180°; O9-C10-C11-C12 -105°	1.3
5	S1-C2-C3-C4 108°; C2-C3-C4-C5 89°; S1-C2-O9-C10 -3°; C2-O9-C10-C11 -176°; O9-C10-C11-C12 -105°	1.5

S=C(Cc1cccs1)OCc1ccncc1

conformer	shape	ΔE (kJ/mol)
1	S1-C2-C3-C4 105°; C2-C3-C4-C5 -72°; S1-C2-O9-C10 -9°; C2-O9-C10-C11 -75°; O9-C10-C11-C12 -33°	0.0
2	S1-C2-C3-C4 120°; C2-C3-C4-C5 104°; S1-C2-O9-C10 -4°; C2-O9-C10-C11 -171°; O9-C10-C11-C12 -148°	4.3
3	S1-C2-C3-C4 106°; C2-C3-C4-C5 -98°; S1-C2-O9-C10 -2°; C2-O9-C10-C11 -174°; O9-C10-C11-C12 48°	4.3
4	S1-C2-C3-C4 -117°; C2-C3-C4-C5 -103°; S1-C2-O9-C10 3°; C2-O9-C10-C11 172°; O9-C10-C11-C12 146°	4.4
5	S1-C2-C3-C4 103°; C2-C3-C4-C5 -103°; S1-C2-O9-C10 -3°; C2-O9-C10-C11 -176°; O9-C10-C11-C12 -127°	4.5

[SiH3]CC(=S)OCC1CCC1

conformer	shape	ΔE (kJ/mol)
1	Si1-C2-C3-S4 95°; C2-C3-O5-C6 177°; C3-O5-C6-C7 -176°; O5-C6-C7-C8 -51°	0.0
2	Si1-C2-C3-S4 -92°; C2-C3-O5-C6 -177°; C3-O5-C6-C7 175°; O5-C6-C7-C8 -70°	0.1
3	Si1-C2-C3-S4 -91°; C2-C3-O5-C6 -178°; C3-O5-C6-C7 177°; O5-C6-C7-C8 173°	0.5
4	Si1-C2-C3-S4 91°; C2-C3-O5-C6 175°; C3-O5-C6-C7 -84°; O5-C6-C7-C8 -168°	0.6
5	Si1-C2-C3-S4 -92°; C2-C3-O5-C6 -177°; C3-O5-C6-C7 174°; O5-C6-C7-C8 -72°	1.2

[SiH3]CC(=S)OC[C@H]1CO1

conformer	shape	ΔE (kJ/mol)
1	Si1-C2-C3-S4 84°; C2-C3-O5-C6 178°; C3-O5-C6-C7 180°; O5-C6-C7-C8 -149°	0.0
2	Si1-C2-C3-S4 90°; C2-C3-O5-C6 178°; C3-O5-C6-C7 -176°; O5-C6-C7-C8 -150°	0.1
3	Si1-C2-C3-S4 -90°; C2-C3-O5-C6 -176°; C3-O5-C6-C7 176°; O5-C6-C7-C8 -150°	0.3
4	Si1-C2-C3-S4 91°; C2-C3-O5-C6 177°; C3-O5-C6-C7 -84°; O5-C6-C7-C8 -147°	1.1
5	Si1-C2-C3-S4 91°; C2-C3-O5-C6 177°; C3-O5-C6-C7 -179°; O5-C6-C7-C8 95°	2.3

19
[SiH3]CC(=S)OC[C@H]1CO1 conformer 1, 0.0 kJ/mol
Si 3.310 -0.473 -0.327
C 1.765 -1.535 -0.542
C 0.623 -0.701 -1.009
S 0.339 -0.307 -2.570
O -0.097 -0.280 0.031
C -1.216 0.578 -0.228
C -1.840 0.885 1.089
C -3.278 1.132 1.169
O -2.723 -0.108 1.608
H 3.753 0.030 -1.638
H 3.001 0.662 0.563
H 4.371 -1.299 0.280
H 1.520 -2.001 0.413
H 1.985 -2.302 -1.282
H -0.864 1.481 -0.729
H -1.920 0.065 -0.883
H -1.192 1.335 1.832
H -3.664 1.767 1.954
H -3.874 1.070 0.267

19
[SiH3]CC(=S)OC[C@H]1CO1 conformer 2, 0.1 kJ/mol
Si -1.042 -0.033 3.123
C -0.247 1.293 2.040
C -0.647 1.121 0.616
S -1.958 1.813 -0.072
O 0.189 0.281 0.003
C -0.070 -0.048 -1.368
C 0.946 -1.062 -1.768
C 1.400 -1.127 -3.154
O 2.226 -0.555 -2.139
H -0.557 0.134 4.505
H -2.507 0.111 3.084
H -0.659 -1.366 2.623
H -0.576 2.266 2.396
H 0.837 1.212 2.133
H 0.012 0.851 -1.977
H -1.084 -0.440 -1.454
H 0.982 -1.961 -1.164
H 1.749 -2.069 -3.554
H 1.006 -0.419 -3.873

19
[SiH3]CC(=S)OC[C@H]1CO1 conformer 3, 0.3 kJ/mol
Si 0.871 1.776 2.468
C -0.688 0.730 2.252
C -1.080 0.660 0.818
S -2.088 1.710 0.076
O -0.446 -0.349 0.216
C -0.641 -0.522 -1.193
C 0.238 -1.650 -1.614
C 0.787 -1.672 -2.967
O 1.604 -1.316 -1.850
H 1.972 1.185 1.687
H 0.604 3.148 2.005
H 1.226 1.790 3.899
H -1.488 1.190 2.828
H -0.487 -0.272 2.632
H -1.693 -0.735 -1.383
H -0.369 0.396 -1.712
H 0.094 -2.590 -1.093
H 1.027 -2.621 -3.427
H 0.558 -0.857 -3.642

19
[SiH3]CC(=S)OC[C@H]1CO1 conformer 4, 1.1 kJ/mol
Si 0.703 -2.126 -1.965
C 0.803 -2.326 -0.089
C -0.035 -1.306 0.595
S -1.602 -1.531 1.011
O 0.665 -0.183 0.768
C 0.020 0.959 1.353
C -0.734 1.736 0.323
C -0.842 3.187 0.452
O 0.054 2.603 -0.494
H 1.181 -0.785 -2.344
H 1.557 -3.155 -2.588
H -0.692 -2.303 -2.401
H 0.448 -3.322 0.165
H 1.846 -2.214 0.211
H -0.639 0.627 2.153
H 0.835 1.563 1.744
H -1.510 1.200 -0.208
H -1.697 3.693 0.025
H -0.363 3.682 1.288

[SiH3]CC(=S)OCCl

conformer	shape	ΔE (kJ/mol)
1	Si1-C2-C3-S4 -92°; C2-C3-O5-C6 -174°; C3-O5-C6-Cl7 83°	0.0
2	Si1-C2-C3-S4 92°; C2-C3-O5-C6 179°; C3-O5-C6-Cl7 85°	1.2
3	Si1-C2-C3-S4 -89°; C2-C3-O5-C6 8°; C3-O5-C6-Cl7 77°	29.1
4	Si1-C2-C3-S4 -71°; C2-C3-O5-C6 14°; C3-O5-C6-Cl7 -81°	31.6

14
[SiH3]CC(=S)OCCl conformer 1, 0.0 kJ/mol
Si 0.421 -1.936 0.924
C 1.201 -0.225 0.711
C 0.554 0.509 -0.406
S 1.058 0.506 -1.952
O -0.551 1.140 0.056
C -1.393 1.784 -0.864
Cl -2.515 0.631 -1.614
H 0.612 -2.712 -0.311
H -1.015 -1.794 1.217
H 1.097 -2.606 2.051
H 2.258 -0.360 0.498
H 1.075 0.327 1.644
H -1.981 2.489 -0.292
H -0.820 2.248 -1.659

14
[SiH3]CC(=S)OCCl conformer 2, 1.2 kJ/mol
Si -0.952 0.824 -1.886
C -1.160 0.722 -0.010
C 0.128 0.375 0.644
S 1.216 1.448 1.201
O 0.281 -0.969 0.646
C 1.450 -1.515 1.200
Cl 1.292 -1.724 2.954
H 0.032 1.871 -2.207
H -0.485 -0.475 -2.400
H -2.257 1.156 -2.486
H -1.501 1.691 0.346
H -1.908 -0.040 0.214
H 2.302 -0.867 1.023
H 1.562 -2.498 0.761

14
[SiH3]CC(=S)OCCl conformer 3, 29.1 kJ/mol
Si 1.729 -0.216 -0.808
C 0.682 0.380 0.650
C -0.460 1.224 0.191
S -0.369 2.831 -0.005
O -1.622 0.610 -0.157
C -1.814 -0.755 0.071
Cl -2.180 -1.105 1.783
H 2.218 0.951 -1.557
H 0.907 -1.066 -1.693
H 2.854 -1.009 -0.282
H 1.332 1.009 1.256
H 0.365 -0.467 1.259
H -2.688 -1.033 -0.502
H -0.954 -1.354 -0.205

14
[SiH3]CC(=S)OCCl conformer 4, 31.6 kJ/mol
Si 1.123 1.403 -0.934
C 0.564 -0.386 -0.639
C 0.615 -0.686 0.820
S 2.004 -0.858 1.646
O -0.545 -0.751 1.525
C -1.786 -0.827 0.889
Cl -2.374 0.762 0.329
H 2.588 1.469 -0.827
H 0.699 1.790 -2.294
H 0.497 2.289 0.060
H -0.415 -0.522 -1.092
H 1.283 -1.024 -1.150
H -2.484 -1.171 1.640
H -1.770 -1.489 0.029